Geometry (computed, gas phase, Å, at the energy minimum)

13
C4H5N3O
O 0.7055 -2.1574 0.8742
N 1.8435 -1.3624 0.6663
H 1.0895 -2.9689 1.2127
H -2.8954 0.6772 -0.4935
C 1.5288 -0.2087 0.2056
N -1.8961 0.7370 -0.4348
H -1.3767 -1.1730 0.3372
N -1.2894 1.8763 -0.8200
C -0.0033 1.6352 -0.6218
C 0.2248 0.3354 -0.1066
C -1.0449 -0.2114 -0.0022
H 0.7254 2.3943 -0.8513
H 2.3884 0.4265 0.0343
SMILES: O/N=C\c1cn[nH]c1

44
C16H23N3O2
H 0.4058 -3.7190 -3.1697
H -4.1804 2.9210 0.0772
C 0.0840 2.5330 2.7162
O -1.9490 1.7623 -0.7255
H -0.6234 -5.0278 -1.3174
H 1.6762 2.1655 3.8315
H -3.2066 2.3800 -2.1606
C -2.6192 2.8404 -1.3707
C -2.5784 4.2536 0.6508
H 0.5552 -1.5907 -2.0945
C 0.8712 -3.7147 -2.1797
C 0.4559 -4.9976 -1.4675
H 2.7515 -4.5629 -2.8480
H -1.8739 3.5019 -1.8250
H -4.0598 4.3661 -0.9266
C 2.3881 -3.6449 -2.3832
C 2.6849 -2.2260 -0.4584
C -1.2949 2.0934 0.4302
H -1.0048 4.3780 2.9011
C 0.4021 -2.4567 -1.4426
H 0.9930 -3.0656 0.5319
C 0.8146 -0.9717 0.5804
H 0.9239 -5.0906 -0.4871
H 2.6172 -2.8226 -3.0670
N 3.1520 -3.4115 -1.1631
H -2.0640 5.1134 0.2145
C -0.3420 1.1833 0.9119
C -0.0620 -0.0488 0.1673
C -3.4801 3.6123 -0.3943
H 2.9065 -1.3569 -1.0856
N 0.7862 2.6371 3.9361
H -0.6130 -0.1767 -0.7528
C -0.8439 3.4859 2.3147
H 1.3345 -0.7916 1.5160
H -3.1555 4.6274 1.4965
C -1.5528 3.2656 1.1407
H -0.6696 -2.5161 -1.2382
H 0.7401 -5.8721 -2.0537
C 1.1777 -2.2265 -0.1500
O 1.0703 3.9942 4.2587
H 3.0850 -4.2179 -0.5552
H 0.7001 4.0852 5.1393
N 0.3381 1.4235 2.0394
H 3.2590 -2.1137 0.4620
SMILES: C[C@@H]1CNC[C@@H](/C=C/c2nc(NO)cc3c2OCCC3)C1